## Proton affinities, calculated (gas phase, 298.15 K, from a machine-learned potential, ±0.6 kcal/mol)

### CC(=O)C(C)CCCc1ccccc1

ion formed: atom, proton affinity (kcal/mol)
CC(=[OH+])C(C)CCCc1ccccc1: O, 209.4

### CC(C)(C)c1cocc1S(C)(=O)=O

CC(C)(C)c1cocc1S(C)(=O)=[OH+]: O, 196.8